# Calculated bond lengths and angles (gas phase, atoms numbered as in the SMILES, hydrogens last)

## N#C[C@H](C=O)CCF

bond: length (Å)
N1#C2: 1.156
C2-C3: 1.465
C3-C4: 1.526
C4=O5: 1.201
C3-C6: 1.526
C6-C7: 1.508
C7-F8: 1.391

angle: value (degrees)
N1-C2-C3: 178.3
C2-C3-C4: 109.0
C2-C3-C6: 112.2
C4-C3-C6: 112.6
C3-C4-O5: 122.8
C3-C6-C7: 112.0
C6-C7-F8: 109.1

## C(/C=C/c1cccs1)=C\c1ccco1

bond: length (Å)
C1-C2: 1.439
C2=C3: 1.348
C3-C4: 1.446
C4:C5: 1.375
C5:C6: 1.419
C6:C7: 1.365
C7:S8: 1.714
C1=C9: 1.349
C9-C10: 1.437
C10:C11: 1.365
C11:C12: 1.428
C12:C13: 1.355
C13:O14: 1.359
S8:C4: 1.727
O14:C10: 1.365

angle: value (degrees)
C2-C1-C9: 123.0
C1-C2-C3: 123.3
C2-C3-C4: 125.9
C3-C4-C5: 126.5
C3-C4-S8: 123.1
C5-C4-S8: 110.4
C4-C5-C6: 113.3
C5-C6-C7: 112.3
C6-C7-S8: 111.8
C7-S8-C4: 92.2
C1-C9-C10: 124.9
C9-C10-C11: 131.8
C9-C10-O14: 118.5
C11-C10-O14: 109.7

## C(/C=C\c1cccs1)=C/c1ccco1

bond: length (Å)
C1-C2: 1.443
C2=C3: 1.353
C3-C4: 1.450
C4:C5: 1.378
C5:C6: 1.416
C6:C7: 1.366
C7:S8: 1.711
C1=C9: 1.353
C9-C10: 1.439
C10:C11: 1.367
C11:C12: 1.426
C12:C13: 1.356
C13:O14: 1.359
S8:C4: 1.728
O14:C10: 1.366

angle: value (degrees)
C2-C1-C9: 126.9
C1-C2-C3: 126.6
C2-C3-C4: 131.3
C3-C4-C5: 123.8
C3-C4-S8: 126.4
C5-C4-S8: 109.7
C4-C5-C6: 113.7
C5-C6-C7: 112.2
C6-C7-S8: 111.7
C7-S8-C4: 92.6
C1-C9-C10: 130.1
C9-C10-C11: 129.6
C9-C10-O14: 121.0
C11-C10-O14: 109.4

## C[C@]12CCCC[C@@H]1CCC2

bond: length (Å)
C1-C2: 1.532
C2-C3: 1.525
C3-C4: 1.532
C4-C5: 1.530
C5-C6: 1.532
C6-C7: 1.516
C7-C8: 1.525
C8-C9: 1.551
C9-C10: 1.550
C7-C2: 1.537
C10-C2: 1.531

angle: value (degrees)
C1-C2-C3: 110.5
C1-C2-C7: 112.8
C1-C2-C10: 108.5
C3-C2-C7: 108.7
C3-C2-C10: 115.8
C7-C2-C10: 100.3
C2-C3-C4: 111.1
C3-C4-C5: 112.3
C4-C5-C6: 112.5
C5-C6-C7: 108.7
C6-C7-C8: 119.9
C6-C7-C2: 113.0
C8-C7-C2: 103.9
C7-C8-C9: 103.8